## Bond dissociation enthalpies (computed, isolated molecules, 298.15 K, machine-learned potential, ±0.02 eV)

### CC(=O)OCC(=O)NCC(N)=O

bond: radicals formed; bond dissociation enthalpy (eV)
C-C: [CH2]NC(=O)COC(C)=O + N[C]=O; 3.566
C-O: CC([O])=O + [CH2]C(=O)NCC(N)=O; 3.648
C-C: [CH2]OC(C)=O + NC(=O)CN[C]=O; 3.796
C-H: CC(=O)OCC(=O)N[CH]C(N)=O + [H] (hydrogen atom); 3.908
C-H: CC(=O)O[CH]C(=O)NCC(N)=O + [H] (hydrogen atom); 4.015
C-N: CC(=O)OCC([NH])=O + [CH2]C(N)=O; 4.142
C-C: [CH3] (methyl radical) + NC(=O)CNC(=O)CO[C]=O; 4.148
C-N: CC(=O)OC[C]=O + [NH]CC(N)=O; 4.231
C-O: C[C]=O (acetyl radical) + NC(=O)CNC(=O)C[O]; 4.271
C-H: [CH2]C(=O)OCC(=O)NCC(N)=O + [H] (hydrogen atom); 4.279
C-N: CC(=O)OCC(=O)NC[C]=O + [NH2] (amino radical); 4.391
N-H: CC(=O)OCC(=O)[N]CC(N)=O + [H] (hydrogen atom); 4.686
N-H: CC(=O)OCC(=O)NCC([NH])=O + [H] (hydrogen atom); 4.982

### CC(=O)OCC(=O)NCC1CC1

C-O: CC([O])=O + [CH2]C(=O)NCC1CC1; 3.674
C-C: [CH2]OC(C)=O + O=[C]NCC1CC1; 3.743
C-C: [CH2]NC(=O)COC(C)=O + [CH]1CC1; 4.015
C-H: CC(=O)OCC(=O)N[CH]C1CC1 + [H] (hydrogen atom); 4.018
C-H: CC(=O)O[CH]C(=O)NCC1CC1 + [H] (hydrogen atom); 4.035
C-C: [CH3] (methyl radical) + O=[C]OCC(=O)NCC1CC1; 4.112
C-N: CC(=O)OCC([NH])=O + [CH2]C1CC1; 4.119
C-O: C[C]=O (acetyl radical) + [O]CC(=O)NCC1CC1; 4.242
C-N: CC(=O)OC[C]=O + [NH]CC1CC1; 4.263
C-H: [CH2]C(=O)OCC(=O)NCC1CC1 + [H] (hydrogen atom); 4.298
C-H: CC(=O)OCC(=O)NC[C]1CC1 + [H] (hydrogen atom); 4.630
N-H: CC(=O)OCC(=O)[N]CC1CC1 + [H] (hydrogen atom); 4.684
C-H: CC(=O)OCC(=O)NCC1[CH]C1 + [H] (hydrogen atom); 4.725